**Electron affinities of radicals, calculated (gas phase, 298.15 K, machine-learned potential, ±2 kJ/mol)**

{"radical": "[NH]CCc1cccc(N)c1", "anion": "[NH-]CCc1cccc(N)c1", "electron_affinity_kj_per_mol": 91}
{"radical": "[NH]Cc1cccc(CCC2CC2)c1", "anion": "[NH-]Cc1cccc(CCC2CC2)c1", "electron_affinity_kj_per_mol": 102}
{"radical": "[NH]Cc1cccc(CCBr)c1", "anion": "[NH-]Cc1cccc(CCBr)c1", "electron_affinity_kj_per_mol": 112}
{"radical": "[NH]Cc1cccc(CCC(F)(F)F)c1", "anion": "[NH-]Cc1cccc(CCC(F)(F)F)c1", "electron_affinity_kj_per_mol": 112}
{"radical": "[NH]Cc1cccc(CCCl)c1", "anion": "[NH-]Cc1cccc(CCCl)c1", "electron_affinity_kj_per_mol": 114}
{"radical": "[NH]Cc1cccc(CC[N+](=O)[O-])c1", "anion": "[NH-]Cc1cccc(CC[N+](=O)[O-])c1", "electron_affinity_kj_per_mol": 122}
{"radical": "[NH]c1cccc(CCC2CC2)c1", "anion": "[NH-]c1cccc(CCC2CC2)c1", "electron_affinity_kj_per_mol": 159}
{"radical": "[NH]Cc1cccc(CCC(N)=O)c1", "anion": "[NH-]Cc1cccc(CCC(N)=O)c1", "electron_affinity_kj_per_mol": 163}
{"radical": "[NH]c1cccc(CCN)c1", "anion": "[NH-]c1cccc(CCN)c1", "electron_affinity_kj_per_mol": 168}
{"radical": "NCc1cccc(C[CH]C(N)=O)c1", "anion": "NCc1cccc(C[CH-]C(N)=O)c1", "electron_affinity_kj_per_mol": 172}
{"radical": "[NH]c1cccc(CCC=O)c1", "anion": "[NH-]c1cccc(CCC=O)c1", "electron_affinity_kj_per_mol": 176}
{"radical": "[NH]c1cccc(CCCO)c1", "anion": "[NH-]c1cccc(CCCO)c1", "electron_affinity_kj_per_mol": 177}
{"radical": "[NH]c1cccc(CCC(F)(F)F)c1", "anion": "[NH-]c1cccc(CCC(F)(F)F)c1", "electron_affinity_kj_per_mol": 183}
{"radical": "[NH]c1cccc(CCBr)c1", "anion": "[NH-]c1cccc(CCBr)c1", "electron_affinity_kj_per_mol": 183}
{"radical": "Nc1cccc(C[CH]C=O)c1", "anion": "Nc1cccc(C[CH-]C=O)c1", "electron_affinity_kj_per_mol": 191}
{"radical": "Nc1cccc(CCC[O])c1", "anion": "Nc1cccc(CCC[O-])c1", "electron_affinity_kj_per_mol": 200}
{"radical": "[NH]C(=O)CCc1cccc(CN)c1", "anion": "[NH-]C(=O)CCc1cccc(CN)c1", "electron_affinity_kj_per_mol": 301}